Calculated enthalpies of isomers (isolated molecules, 298.15 K)

**C14H17NO (±0.7 kcal/mol)**

isomer                          enthalpy above the lowest of these (kcal/mol)
O=C1C[C@@H](C2CC2)CCN1c1ccccc1  0.0
O=C1C[C@@H](c2ccccc2)CCN1C1CC1  0.3

**C6H11NO3 (±0.2 kcal/mol)**

isomer                     enthalpy above the lowest of these (kcal/mol)
CO[C@@H]1OCC[C@@H]1/C=N/O  0.0
CO[C@@H]1OCC[C@@H]1/C=N\O  0.4
CO[C@@H]1OCC[C@H]1/C=N/O   0.6
CO[C@@H]1OCC[C@H]1/C=N\O   0.8